Computed heats of reaction (isolated molecules, 298.15 K, ±2 kJ/mol)

reaction: ΔH (kJ/mol), ΔG (kJ/mol)
- CCC1(O)CC(CC#N)C1 ⇌ CCC1=CC(CC#N)C1 + water (O): 68, 18
- CCC1CC(CC#N)C1Br ⇌ CCC1=CC(CC#N)C1 + hydrogen bromide (Br): 89, 43
- N#CCC1C=C(CCCl)C1 + hydrogen chloride (Cl) ⇌ CCC1=CC(CC#N)C1 + chlorine (ClCl): 119, 115
- CCC1(Br)CC(CC#N)C1 ⇌ CCC1=CC(CC#N)C1 + hydrogen bromide (Br): 91, 42
- CCC1(Br)CCC1Br ⇌ CCC1=CCC1 + bromine (BrBr): 144, 94
- ethane (CC) + CC1=CCC1 ⇌ CCC1=CCC1 + methane (C): -9, -6
- CCC1CCC1O ⇌ CCC1=CCC1 + water (O): 57, 9
- CCC1CCC1Cl ⇌ CCC1=CCC1 + hydrogen chloride (Cl): 80, 34
- methoxycarbonylcyclobutane (COC(=O)C1CCC1) ⇌ COC(=O)C1=CCC1 + hydrogen ([H][H]): 130, 91
- COC(=O)C1CCC1O ⇌ COC(=O)C1=CCC1 + water (O): 60, 12
- COC(=O)C1(Cl)CCC1 ⇌ COC(=O)C1=CCC1 + hydrogen chloride (Cl): 66, 19
- COC(=O)C1CCC1Cl ⇌ COC(=O)C1=CCC1 + hydrogen chloride (Cl): 78, 32
- O=C(OCCl)C1C=CC1 + hydrogen chloride (Cl) ⇌ COC(=O)C1C=CC1 + chlorine (ClCl): 119, 116
- CC1C=CC1 + methyl formate (COC=O) ⇌ COC(=O)C1C=CC1 + methane (C): -35, -28
- COC(=O)C1CC(Cl)C1 ⇌ COC(=O)C1C=CC1 + hydrogen chloride (Cl): 88, 42
- COC(=O)C1CCC1O ⇌ COC(=O)C1C=CC1 + water (O): 70, 22
- COC1(Br)CC([N+](=O)[O-])C1 ⇌ COC1=CC([N+](=O)[O-])C1 + hydrogen bromide (Br): 76, 29
- COC1CC([N+](=O)[O-])C1Cl ⇌ COC1=CC([N+](=O)[O-])C1 + hydrogen chloride (Cl): 52, 7
- COC1(O)CC([N+](=O)[O-])C1 ⇌ COC1=CC([N+](=O)[O-])C1 + water (O): 72, 23
- COC1CC([N+](=O)[O-])C1 ⇌ COC1=CC([N+](=O)[O-])C1 + hydrogen ([H][H]): 112, 75
- COC1CCC1Br ⇌ COC1=CCC1 + hydrogen bromide (Br): 72, 27
- COC1(O)CCC1 ⇌ COC1=CCC1 + water (O): 74, 26
- COC1CCC1O ⇌ COC1=CCC1 + water (O): 42, -4
- COC1(Br)CCC1 ⇌ COC1=CCC1 + hydrogen bromide (Br): 83, 37
- COC1CC(C2CO2)C1Br ⇌ COC1C=C(C2CO2)C1 + hydrogen bromide (Br): 97, 50
- COC1CC(O)(C2CO2)C1 ⇌ COC1C=C(C2CO2)C1 + water (O): 73, 23
- COC1CC(C2CO2)C1 ⇌ COC1C=C(C2CO2)C1 + hydrogen ([H][H]): 137, 98
- COC1C=C(C2OC2Cl)C1 + hydrogen chloride (Cl) ⇌ COC1C=C(C2CO2)C1 + chlorine (ClCl): 126, 124
- COCC1CC(Br)C1O ⇌ COCC1=CC(Br)C1 + water (O): 64, 14
- COCC1CC(Br)C1Cl ⇌ COCC1=CC(Br)C1 + hydrogen chloride (Cl): 85, 38
- COCC1CC(Br)C1 ⇌ COCC1=CC(Br)C1 + hydrogen ([H][H]): 136, 98
- COCC1(Cl)CC(Br)C1 ⇌ COCC1=CC(Br)C1 + hydrogen chloride (Cl): 87, 40